# Geometry (computed, gas phase, Å, at the energy minimum)

## COC(=O)[C@@](F)(S)Nc1coc(OCc2ccncc2)n1, C12H12FN3O4S

Rotational constants (GHz): 0.429, 0.206, 0.183

33
C12H12FN3O4S
H -0.02 0.71 -1.69
H -4.75 1.80 -2.19
C 1.45 -2.31 -0.09
N -3.13 0.84 -3.00
H -3.55 2.65 -0.20
H 3.00 1.37 0.53
N -0.02 -0.24 1.09
C 3.70 0.54 0.58
O 2.07 -0.31 -1.31
H 0.15 2.08 0.29
H 3.42 -3.36 0.60
H -1.11 3.31 0.59
H -1.38 -0.05 -3.62
C -1.07 0.99 -1.77
C -3.70 1.58 -2.05
H 4.30 0.52 -0.33
O -1.38 1.61 1.62
H 4.32 0.61 1.46
O 2.97 -0.69 0.72
H 0.68 -3.40 1.42
C -0.00 -1.50 1.66
H -1.25 -2.32 3.34
F 0.50 -2.42 -1.07
C 2.17 -0.97 -0.31
O -1.55 -0.34 2.71
C -1.83 0.56 -2.85
C -3.03 2.06 -0.94
C -1.68 1.76 -0.79
C -0.92 -1.58 2.65
S 2.62 -3.67 -0.43
C -0.95 0.37 1.76
N 0.92 -2.45 1.21
C -0.92 2.26 0.41

## COC(=O)C[C@@](O)(OC)C(F)(F)F, C6H9F3O4

Rotational constants (GHz): 1.467, 0.483, 0.449

22
C6H9F3O4
O 1.65 0.95 -0.16
F 0.57 2.69 1.72
H -0.46 -3.70 -0.35
H -1.29 0.17 1.23
C -0.11 1.41 -2.30
H 1.86 0.01 -0.18
C -0.58 -3.58 0.72
H -0.52 0.81 -3.11
H 0.97 1.48 -2.40
F -1.28 2.71 0.62
O -0.86 -2.21 1.04
O 1.15 -1.70 0.19
C 0.11 -1.36 0.71
F 0.54 3.37 -0.32
O -0.47 0.74 -1.09
C -0.22 0.06 1.11
H -0.55 2.41 -2.33
C 0.29 1.03 0.04
H 0.27 0.26 2.05
H 0.33 -3.90 1.22
H -1.43 -4.14 1.08
C 0.03 2.48 0.52

## CC(=O)O[C@@H](C=O)/C=C/CF, C7H9FO3

Rotational constants (GHz): 2.022, 0.538, 0.471

20
C7H9FO3
O 0.37 0.24 -0.84
H -0.21 -1.50 1.98
C 0.81 1.31 -2.88
H 1.02 2.27 -2.40
C 0.73 -0.68 0.18
H -3.54 -0.63 1.63
C 1.17 0.21 -1.94
O 2.03 -0.62 -2.10
C 1.99 -0.21 0.89
H -2.84 0.69 2.57
H 1.40 1.22 -3.79
C -1.53 -0.13 1.10
H -1.71 0.56 0.29
C -2.63 -0.27 2.10
O 2.56 0.81 0.64
F -2.29 -1.17 3.09
H -0.25 1.27 -3.11
H 0.96 -1.65 -0.26
H 2.33 -0.89 1.69
C -0.39 -0.81 1.16

## CC(C)[C@@H](C#N)c1nc(C#Cc2ncc(S)nn2)n[nH]1, C12H11N7S

Rotational constants (GHz): 1.157, 0.084, 0.081

31
C12H11N7S
N 0.35 -0.41 0.70
N -0.05 -2.17 -0.67
N 1.53 0.74 -4.94
N 1.95 2.58 -3.47
H 0.65 -1.16 3.37
H -2.64 -0.66 1.58
C -0.70 -2.74 3.35
C -0.30 -1.40 2.89
C -0.08 -1.43 1.41
C 2.34 3.27 -4.52
H 2.66 4.30 -4.35
H -0.46 -0.01 5.25
C -1.43 -0.22 4.81
C 1.12 0.52 -2.64
H -0.65 -3.40 0.86
N -1.04 -3.80 3.66
S 2.88 3.63 -7.18
N 1.94 1.45 -5.99
C 2.34 2.70 -5.80
C -2.70 -0.61 2.67
H -0.95 0.60 2.88
N -0.32 -2.48 0.61
C 0.76 -0.15 -1.70
C 0.36 -0.91 -0.57
H -3.11 -1.55 3.03
C 1.55 1.32 -3.74
H -3.40 0.18 2.93
C -1.34 -0.33 3.29
H 2.66 2.64 -8.04
H -2.11 0.59 5.08
H -1.81 -1.14 5.24

## COC(=O)[C@@H]1CC[C@@H]2[C@@H](CCC[C@@H]2C)C1, C13H22O2

Rotational constants (GHz): 1.376, 0.313, 0.274

37
C13H22O2
H -1.04 1.98 -1.74
H 1.52 -1.36 2.97
H 0.07 1.83 0.47
H 3.03 -0.51 1.12
C 0.45 -0.97 0.43
C 3.42 1.53 0.64
H 0.48 -0.24 3.82
H 1.89 -0.17 -0.93
C -0.62 -1.27 -0.63
H -0.78 -1.55 2.10
H 3.82 1.37 -0.36
H 1.06 -1.87 0.53
H 1.28 1.62 2.39
C 1.84 0.68 2.41
C -1.41 -0.01 -1.01
C 0.93 -0.45 2.85
C -0.47 1.09 -1.48
H -3.97 -2.11 -3.28
O -3.45 -1.05 -1.57
H 4.27 1.56 1.33
H 2.94 2.50 0.66
C 2.45 0.42 1.04
H 0.03 0.76 -2.39
H 2.64 0.82 3.15
H -0.82 0.17 1.76
C 0.57 1.41 -0.41
O -2.31 -0.11 -3.26
H -1.30 -2.04 -0.27
C 1.37 0.17 -0.02
H -5.19 -1.99 -1.98
C -4.42 -1.46 -2.54
H -4.85 -0.59 -3.04
C -0.16 -0.70 1.80
H -0.13 -1.65 -1.53
H 1.24 2.18 -0.78
C -2.41 -0.36 -2.08
H -1.98 0.32 -0.14